Reaction thermochemistry (computed, gas phase, 298.15 K, ±0.03 eV)

| reaction | type | heat of reaction (eV) |
| --- | --- | --- |
| CC(C)(C)c1ccncc1S + O[N+](=O)[O-] (nitric acid) = CC(C)(C)c1ccnc([N+](=O)[O-])c1S + O (water) | nitration of the aromatic ring with nitric acid | -1.119 |
| Sc1ncco1 + O[N+](=O)[O-] (nitric acid) = O=[N+]([O-])c1cnc(S)o1 + O (water) | nitration of the aromatic ring with nitric acid | -0.969 |
| CC(CCC(N)=O)P(C)(C)=O + C (methane) = CCCC(C)P(C)(C)=O + NC=O (formamide) | exchange of groups with methane | 0.633 |
| CC(C)c1cccc(NC(=O)CC=O)c1 + ClCl (chlorine) = CC(C)c1cccc(NC(=O)C(Cl)C=O)c1 + Cl (hydrogen chloride) | chlorination of a saturated carbon | -1.031 |
| COc1c[nH]c2cc(Cl)ccc12 + ClCl (chlorine) = ClCOc1c[nH]c2cc(Cl)ccc12 + Cl (hydrogen chloride) | chlorination of a saturated carbon | -1.319 |
| COC(C)(OC)c1ccc(C#N)cc1 + O[N+](=O)[O-] (nitric acid) = COC(C)(OC)c1ccc(C#N)c([N+](=O)[O-])c1 + O (water) | nitration of the aromatic ring with nitric acid | -1.036 |
| COCCCCCC(C)C + C (methane) = CCCCCC(C)C + COC (dimethyl ether) | exchange of groups with methane | 0.233 |
| O=C(COP(=O)(O)O)OCC1CC1 + C (methane) = CCOP(=O)(O)O + O=COCC1CC1 | exchange of groups with methane | 0.426 |
| O=NOC1CCCC(Cc2ccccc2)C1 + ClCl (chlorine) = O=NOC1CC(Cc2ccccc2)CCC1Cl + Cl (hydrogen chloride) | chlorination of a saturated carbon | -1.322 |
| FC(F)(F)c1ccc(CC#C[SiH3])cc1 + ClCl (chlorine) = FC(F)(F)c1ccc(C(Cl)C#C[SiH3])cc1 + Cl (hydrogen chloride) | chlorination of a saturated carbon | -1.104 |
| NCC(O)C(=O)OCc1ccccc1 + C (methane) = CCN (ethylamine) + O=C(CO)OCc1ccccc1 | exchange of groups with methane | 0.342 |